## Calculated electron affinities of radicals (gas phase, 298.15 K, from a machine-learned potential, ±0.6 kcal/mol)

radical: anion, electron affinity (kcal/mol)
CN(C)C1(OC(=O)C2=N[N]N=N2)CCC1: CN(C)C1(OC(=O)c2nn[n-]n2)CCC1, 105.5